Heats of reaction, computed (isolated molecules, 298.15 K, ±4 kJ/mol)

reaction	type	heat of reaction (kJ/mol)
COc1cccc(S(=O)(=O)NCN)c1 + ClCl (chlorine) = COc1ccc(Cl)c(S(=O)(=O)NCN)c1 + Cl (hydrogen chloride)	chlorination of the aromatic ring	-112.1
COc1cccc(S(=O)(=O)NCN)c1 + ClCl (chlorine) = NCNS(=O)(=O)c1cccc(OCCl)c1 + Cl (hydrogen chloride)	chlorination of a saturated carbon	-125.1
COc1cccc(S(=O)(=O)NCNC(C)=O)c1 + ClCl (chlorine) = COc1cc(S(=O)(=O)NCNC(C)=O)ccc1Cl + Cl (hydrogen chloride)	chlorination of the aromatic ring	-114.3
COc1cccc(S(=O)(=O)NCNC(C)=O)c1 + O (water) = CC(=O)O (acetic acid) + COc1cccc(S(=O)(=O)NCN)c1	hydrolysis of the C(=O)-N bond	34.9
COc1cccc(S(=O)(=O)NCO)c1 + ClCl (chlorine) = O=S(=O)(NCO)c1cccc(OCCl)c1 + Cl (hydrogen chloride)	chlorination of a saturated carbon	-122.6
COc1cccc(S(=O)(=O)NCO)c1 + ClCl (chlorine) = COc1cccc(S(=O)(=O)NC(O)Cl)c1 + Cl (hydrogen chloride)	chlorination of a saturated carbon	-120.4
COc1cccc(S(=O)(=O)NCOC(C)=O)c1 + O[N+](=O)[O-] (nitric acid) = COc1cc([N+](=O)[O-])cc(S(=O)(=O)NCOC(C)=O)c1 + O (water)	nitration of the aromatic ring with nitric acid	-114.5
COc1cccc(S(=O)(=O)NCOC(C)=O)c1 + ClCl (chlorine) = COc1cc(Cl)cc(S(=O)(=O)NCOC(C)=O)c1 + Cl (hydrogen chloride)	chlorination of the aromatic ring	-131.1
COc1cccc(S(=O)(=O)NCSC)c1 + ClCl (chlorine) = COc1ccc(Cl)c(S(=O)(=O)NCSC)c1 + Cl (hydrogen chloride)	chlorination of the aromatic ring	-107.7
COc1cccc(S(=O)(=O)NCSC)c1 + O[N+](=O)[O-] (nitric acid) = COc1cc([N+](=O)[O-])cc(S(=O)(=O)NCSC)c1 + O (water)	nitration of the aromatic ring with nitric acid	-117.8
CS(=O)(=O)CNS(=O)(=O)c1cccc(Br)c1 + ClCl (chlorine) = CS(=O)(=O)CNS(=O)(=O)c1ccc(Cl)c(Br)c1 + Cl (hydrogen chloride)	chlorination of the aromatic ring	-112.2
CS(=O)(=O)CNS(=O)(=O)c1cccc(Br)c1 + ClCl (chlorine) = CS(=O)(=O)CNS(=O)(=O)c1cc(Br)ccc1Cl + Cl (hydrogen chloride)	chlorination of the aromatic ring	-109.2